## Proton affinities of CC(=O)C=C(C)C1CC1, calculated (isolated molecules, 298.15 K, from a machine-learned potential, ±2 kJ/mol)

ion formed: atom; proton affinity (kJ/mol)
- CC(=[OH+])C=C(C)C1CC1: O; 900